**Electron affinities of radicals, calculated (isolated molecules, 298.15 K, ±0.5 kcal/mol)**

| radical | anion | electron affinity (kcal/mol) |
| --- | --- | --- |
| [NH]C(=O)c1ncc(F)cn1 | [NH-]C(=O)c1ncc(F)cn1 | 69.8 |
| [C]#CCPOc1ccccc1 | [C-]#CCPOc1ccccc1 | 76.0 |
| O=C1[CH]C(=O)N(F)C(=O)N1 | O=c1[cH-]c(=O)n(F)c(=O)[nH]1 | 86.6 |
| O=C1CC(=O)N(F)C(=O)[N]1 | O=C1CC(=O)N(F)C(=O)[N-]1 | 108.0 |
| c1nsc2c1CC[N]2 | c1nsc2c1CC[N-]2 | 41.1 |
| COC(=O)[C]1COC(O)C1 | COC(=O)[C-]1COC(O)C1 | 42.4 |
| COC(=O)C1COC([O])C1 | COC(=O)C1COC([O-])C1 | 58.1 |
| CC(F)[CH]C(=O)O | CC(F)[CH-]C(=O)O | 50.9 |
| CC(F)CC([O])=O | CC(F)CC(=O)[O-] | 85.1 |
| N#CC1CCCSCSC1([S])C#Cc1cccnc1 | N#CC1CCCSCSC1([S-])C#Cc1cccnc1 | 75.0 |
| [CH2]C(=O)NCC(C)Cc1ccccc1 | [CH2-]C(=O)NCC(C)Cc1ccccc1 | 39.3 |
| CC(=O)[N]CC(C)Cc1ccccc1 | CC(=O)[N-]CC(C)Cc1ccccc1 | 65.2 |